Isomers, computed (isolated molecules, 298.15 K, machine-learned potential, ±0.2 kcal/mol)

**C7H6F3N3O4S**

| isomer | enthalpy above the lowest of these (kcal/mol) |
| --- | --- |
| CS(=O)(=O)c1nc(/C=N/O)c(F)c(C(O)(F)F)n1 | 0.0 |
| CS(=O)(=O)c1nc(/C=N\O)c(F)c(C(O)(F)F)n1 | 2.6 |

**C10H14O**

| isomer | enthalpy above the lowest of these (kcal/mol) |
| --- | --- |
| C=C[C@@H](O)C[C@H](C#CC)C=C | 0.0 |
| C=C[C@@H](C#CC)C[C@@H](O)C=C | 0.7 |

**C6H12FOP**

| isomer | enthalpy above the lowest of these (kcal/mol) |
| --- | --- |
| CP(C)/C=C(\O)CCF | 0.0 |
| CP(C)/C=C(/O)CCF | 2.3 |

**C17H26N4O3**

| isomer | enthalpy above the lowest of these (kcal/mol) |
| --- | --- |
| CNC[C@@]12CC[C@@H](C(C)=O)[C@H](OCc3cc(N)ncn3)[C@@H]1CCO2 | 0.0 |
| CNC[C@@]12CC[C@@H](C(C)=O)[C@@H](OCc3cc(N)ncn3)[C@@H]1CCO2 | 1.1 |
| CNC[C@@]12CC[C@@H](C(C)=O)[C@H](OCc3cc(N)ncn3)[C@H]1CCO2 | 2.6 |
| CNC[C@@]12CC[C@@H](C(C)=O)[C@@H](OCc3cc(N)ncn3)[C@H]1CCO2 | 4.5 |